## Computed geometry (isolated molecules, Å, at the energy minimum)

### N#CN(CO)c1nn(C#N)nc1O[C@](F)(NCO)OC(F)(F)F, C8H7F4N7O4

30
N#CN(CO)c1nn(C#N)nc1O[C@](F)(NCO)OC(F)(F)F C8H7F4N7O4
N 1.7963 -0.0857 -1.6206
F 2.6966 3.4500 0.8923
H -1.0086 3.3366 -0.6116
F 0.9124 3.2816 2.0808
N 2.3260 -1.3010 -1.4465
C 3.5387 -1.6334 -1.9301
C -2.5690 2.3010 0.2797
H 0.5669 -3.4159 1.3427
C -0.3694 -3.4010 0.7876
N 4.5781 -1.9348 -2.3395
F 2.2307 1.6021 1.8789
N 1.5746 -2.1835 -0.7524
F -0.3076 0.9247 1.2545
C 1.7115 2.6467 1.2413
O 1.0914 2.2634 0.0890
C -1.7543 -1.5078 0.1493
N -1.1704 2.6760 0.1341
H 0.4501 -4.3295 -0.6781
C -0.1879 1.6976 0.1450
N -0.5276 -2.0225 0.2926
H -3.1536 0.8134 -0.8078
H -2.6420 1.6143 1.1206
H -3.0951 3.2196 0.5242
O -3.1627 1.7743 -0.8723
O -0.2571 0.8361 -0.9728
H -1.2081 -3.5906 1.4487
N -2.8080 -1.0353 0.0453
C 0.5039 -1.4769 -0.4543
O -0.3978 -4.3490 -0.2242
C 0.6421 -0.1705 -0.9963

Rotational constants (GHz): 0.312, 0.232, 0.161

### C#C/C=N/OC(=O)C[S@](C)=O, C6H7NO3S

18
C#C/C=N/OC(=O)C[S@](C)=O C6H7NO3S
H 2.5291 -0.1279 -1.4292
H 3.1552 -3.7158 -3.7332
H 0.6970 1.4887 1.9962
C 2.0837 -1.1139 -1.3474
C 2.8459 -2.9706 -3.0428
H -0.8081 0.8558 2.7350
O -0.6501 2.2887 -0.5204
H -3.4285 2.0188 0.1775
C -0.2705 1.0319 1.8062
O -0.9440 -1.1341 1.0243
S -1.2099 2.2771 0.8473
O 1.0161 -0.2147 0.3193
C -0.1389 -0.2507 1.0376
C 2.4772 -2.1419 -2.2489
N 1.1993 -1.3792 -0.4596
C -2.7672 1.3909 0.7692
H -2.6226 0.4246 0.2928
H -3.1638 1.2721 1.7761

Rotational constants (GHz): 2.251, 0.429, 0.403

### C#C/C=N\OC(=O)C[S@](C)=O, C6H7NO3S

18
C#C/C=N\OC(=O)C[S@](C)=O C6H7NO3S
H -0.8368 -3.7265 -1.5287
O 0.7835 -1.2671 1.3746
C 0.8689 -0.5312 -0.9118
C -0.0759 -3.0493 -1.1500
C -0.8079 4.1620 0.6274
O 0.1094 0.8374 0.8192
H -0.9731 2.3924 3.3811
C -0.7315 3.2407 1.4020
N -0.2579 0.9936 2.1674
H 0.8984 -3.3095 -1.5596
H 0.8981 0.4400 -1.3979
H -0.8708 4.9639 -0.0665
S -0.5035 -1.4126 -1.7420
O -0.1738 -1.3778 -3.1821
C 0.6126 -0.4090 0.5621
H 1.7835 -1.0895 -1.0977
H -0.0606 -3.0518 -0.0621
C -0.6626 2.1943 2.3647

Rotational constants (GHz): 1.818, 0.483, 0.404

### CS[C@]1(C#N)CCCCCO1, C8H13NOS

24
CS[C@]1(C#N)CCCCCO1 C8H13NOS
H -2.4871 1.3781 3.3105
H 2.5490 1.4251 -0.5038
H -0.1091 -0.5407 -3.2206
H 0.8499 1.8400 -0.3857
H -2.2101 -0.3508 3.0256
H 1.9729 0.2480 1.4314
H -1.6964 -1.2551 -1.5574
C -0.0616 -0.2307 1.0017
C 1.5410 1.0130 -0.5594
N -0.3187 -2.5977 2.1391
C -0.7309 -0.8888 -1.2125
C -0.0916 -0.0073 -2.2674
H 1.6511 1.1532 -2.7005
H -0.7280 0.8727 -2.3811
O -1.0078 -0.1253 -0.0322
C 1.3369 0.4225 -1.9537
H -0.1142 -1.7590 -0.9703
H 2.0053 -0.4369 -2.0630
C 1.3952 -0.0288 0.5491
C -0.2014 -1.5532 1.6542
H -2.7545 0.7029 1.6884
C -2.1471 0.6423 2.5858
H 1.7943 -0.9853 0.2070
S -0.4370 1.0620 2.2147

Rotational constants (GHz): 1.459, 0.741, 0.673

### CSC/C(O)=C/c1cccs1, C8H10OS2

21
CSC/C(O)=C/c1cccs1 C8H10OS2
O 1.0250 1.1192 1.1539
H -1.1713 1.0910 -4.5533
S 0.8874 -1.0263 3.2980
C -0.7241 1.1398 -3.5729
H 1.5227 -1.8172 1.1082
C -1.2654 0.5248 -2.4174
C -0.5099 0.7294 -1.2851
H -2.1788 -0.0514 -2.4059
H 0.4233 -2.9516 1.9307
H -1.7234 -0.3844 0.0988
H 1.5326 0.8741 1.9414
H -1.3309 -0.9146 2.3441
S 0.8766 1.6935 -1.6536
C -0.8172 0.2015 0.0274
H 1.0581 2.3603 -3.9878
H -0.8157 0.5693 3.1628
C 0.4378 1.8064 -3.3036
C -0.5065 -0.2160 2.4702
C -0.1089 0.3705 1.1539
H 2.1210 -2.8399 2.4304
C 1.2676 -2.2783 2.0597

Rotational constants (GHz): 2.296, 0.381, 0.365